Calculated positions (Å), a relaxed molecule. Atoms in the order of the SMILES, hydrogens last

20
C9H9NO
O 3.53 2.26 -0.89
C 3.00 1.03 -1.06
C 1.87 0.55 -0.50
C 1.08 1.27 0.48
C -0.13 0.94 0.95
C -0.98 -0.17 0.51
C -1.80 -0.83 1.43
C -2.60 -1.88 1.01
N -2.66 -2.31 -0.26
C -1.90 -1.66 -1.14
C -1.06 -0.60 -0.82
H 2.95 2.79 -0.34
H 3.59 0.44 -1.74
H 1.58 -0.45 -0.77
H 1.54 2.14 0.95
H -0.54 1.53 1.77
H -1.79 -0.54 2.47
H -3.22 -2.41 1.72
H -1.97 -2.00 -2.17
H -0.50 -0.11 -1.60

SMILES: O/C=C\C=C/c1ccncc1